## Geometry (computed, isolated molecules, Å, at the energy minimum)

27
C11H11N3O2
C -2.32 -0.41 -0.41
N 1.25 0.99 -1.48
H 0.79 -1.61 -1.14
C 1.62 2.25 -1.85
H 1.12 2.75 -2.66
O -0.38 0.69 -3.02
H -4.20 0.12 0.47
N 0.74 -1.59 1.28
C -0.12 -1.08 -1.41
H -2.65 -0.22 -1.43
C -1.01 -0.86 -0.21
H 1.39 -0.99 0.79
N 1.99 0.53 -0.44
C -3.19 -0.22 0.65
H -0.65 -1.65 -2.16
C 2.84 1.50 -0.17
C -1.45 -0.92 2.17
H -3.41 -0.34 2.78
H 3.20 3.54 -1.03
C 0.21 0.24 -2.07
O 1.13 -1.55 2.65
C -0.57 -1.10 1.10
H 3.55 1.38 0.63
C -2.75 -0.48 1.94
H -1.10 -1.11 3.17
C 2.65 2.61 -1.03
H 1.31 -2.47 2.85

Structure: O=C(Cc1ccccc1NO)n1cccn1